Calculated forces (±0.9 kJ/mol/Å), one bond to hydrogen stretched or pressed. Atoms in the order of the SMILES, hydrogens last

molecule                     bond    relaxed length (Å)  length (Å)  force on H, away from its neighbour (kJ/mol/Å)  energy above the relaxed shape (kJ/mol)
CS(=O)(=O)c1cccc(/C=C/CO)c1  C7–H19  1.082               0.953       637.4                                           36.1
O=CC1=C[C@H]1Cl              C5–H9   1.080               0.951       641.9                                           36.6